Computed isomers (isolated molecules, 298.15 K)

C9H13ClO (±0.009 eV)

| isomer | relative enthalpy (eV) |
| --- | --- |
| C=CC[C@H](C=C)OC/C=C\Cl | 0.009 |
| C=CC[C@H](C=C)OC/C=C/Cl | 0.000 |

C6H6BrNO (±0.008 eV)

| isomer | relative enthalpy (eV) |
| --- | --- |
| N#CCC(=O)/C=C\CBr | 0.071 |
| N#CCC(=O)/C=C/CBr | 0.000 |

C6H12N2O3 (±0.009 eV)

| isomer | relative enthalpy (eV) |
| --- | --- |
| CO[C@]1([N+](=O)[O-])CC[C@@H](N)C1 | 0.009 |
| CO[C@]1([N+](=O)[O-])CC[C@H](N)C1 | 0.000 |

C10H18O2 (±0.02 eV)

| isomer | relative enthalpy (eV) |
| --- | --- |
| C=C[C@H](CO)OC/C=C/C(C)C | 1.451 |
| CC(C)CC(=O)C[C@H](O)C1CC1 | 0.501 |
| C=CCC(=O)C[C@H](O)C(C)(C)C | 0.223 |
| CC[C@H](C)OC(=O)CC1CCC1 | 0.000 |

C8H12 (±0.016 eV)

| isomer | relative enthalpy (eV) |
| --- | --- |
| C#CC[C@H]1C[C@@H]1CC | 1.873 |
| CCC=C=CC1CC1 | 1.821 |
| C#C/C=C(\C)C(C)C | 1.323 |
| CC#C/C=C(\C)CC | 1.180 |
| C#C[C@H]1CC[C@H](C)C1 | 0.988 |
| C=C(C)/C=C/C=C/C | 0.569 |
| C=CC[C@H]1C=CCC1 | 0.473 |
| CC1=C[C@H]2CC[C@@H]1C2 | 0.000 |

C15H26N3O2PS (±0.014 eV)

| isomer | relative enthalpy (eV) |
| --- | --- |
| C=C[C@H](OCC)[P@](C)N(O)[C@@H]1c2scnc2N[C@@H]1C(C)(C)C | 0.331 |
| C=C[C@H](OCC)[P@](C)N(O)[C@H]1c2scnc2N[C@H]1C(C)(C)C | 0.200 |
| C=C[C@H](OCC)[P@](C)N(O)[C@H]1c2scnc2N[C@@H]1C(C)(C)C | 0.092 |
| C=C[C@H](OCC)[P@@](C)N(O)[C@@H]1c2scnc2N[C@H]1C(C)(C)C | 0.000 |

C9H10N4O (±0.03 eV)

| isomer | relative enthalpy (eV) |
| --- | --- |
| C#CO/N=C\[C@H]1CNCc2cn[nH]c21 | 5.744 |
| OCc1c[nH]c(Cc2cncnn2)c1 | 2.372 |
| CC(=O)c1c(N)cc(N)c2[nH]cnc12 | 0.000 |

C11H14O2 (±0.01 eV)

| isomer | relative enthalpy (eV) |
| --- | --- |
| C=C/C=C(/CC=C)C(=O)CC(C)=O | 0.156 |
| C=C/C=C(\CC=C)C(=O)CC(C)=O | 0.000 |